Calculated reaction thermochemistry (gas phase, 298.15 K, machine-learned potential, ±0.8 kcal/mol)

reaction: type, ΔH (kcal/mol)
C=C(C=O)c1ncc(C#N)nc1P(C)C + methanol (CO) -> C=C(c1ncc(C#N)nc1P(C)C)C(O)OC: addition of methanol to the carbonyl group, -11.8
OCc1ccc2cc(-c3ccccc3)oc2c1 + chlorine (ClCl) -> OCc1ccc2cc(-c3ccc(Cl)cc3)oc2c1 + hydrogen chloride (Cl): chlorination of the aromatic ring, -29.3
CCc1nc(N)cs1 + nitric acid (O[N+](=O)[O-]) -> CCc1nc(N)c([N+](=O)[O-])s1 + water (O): nitration of the aromatic ring with nitric acid, -32.5
FC(F)(F)OCCC(Cl)C1CCC1 + methane (C) -> CC(Cl)C1CCC1 + CCOC(F)(F)F: exchange of groups with methane, 2.0
CC(O)(C#N)OC(F)(F)F + methane (C) -> hydrogen cyanide (C#N) + CC(C)(O)OC(F)(F)F: exchange of groups with methane, -2.3
CSCC(=O)N(C)CC(C)(C)C + hydrogen peroxide (OO) -> CN(CC(C)(C)C)C(=O)CS(C)=O + water (O): oxidation of the sulfur atom with hydrogen peroxide, -53.2